Bond strengths of O=[N+]([O-])CNS(=O)(=O)c1ccccc1 (calculated, gas phase, 298.15 K, from a machine-learned potential, ±0.03 eV)

bond	radicals formed	bond dissociation enthalpy (eV)
C-N	O=[N+][O-] + [CH2]NS(=O)(=O)c1ccccc1	2.485
N-S	[NH]C[N+](=O)[O-] + O=[S](=O)c1ccccc1	3.191
C-S	O=[N+]([O-])CN[S](=O)=O + [c]1ccccc1 (phenyl radical)	3.776
C-H	O=[N+]([O-])[CH]NS(=O)(=O)c1ccccc1 + [H] (hydrogen atom)	3.915
C-N	[CH2][N+](=O)[O-] + [NH]S(=O)(=O)c1ccccc1	3.924
N-H	O=[N+]([O-])C[N]S(=O)(=O)c1ccccc1 + [H] (hydrogen atom)	4.641
C-H	O=[N+]([O-])CNS(=O)(=O)c1cc[c]cc1 + [H] (hydrogen atom)	4.912
C-H	O=[N+]([O-])CNS(=O)(=O)c1c[c]ccc1 + [H] (hydrogen atom)	4.924
C-H	O=[N+]([O-])CNS(=O)(=O)c1[c]cccc1 + [H] (hydrogen atom)	4.967